Computed isomers of C2H4N2O3 (isolated molecules, 298.15 K, ±0.7 kJ/mol)

isomer: ΔH relative to the lowest isomer listed (kJ/mol)
N[C@@H]1O[C@H]1[N+](=O)[O-]: 2.1
N[C@@H]1O[C@@H]1[N+](=O)[O-]: 0.0